Enthalpies of isomers, calculated (gas phase, 298.15 K)

**C5H10NP (±0.17 kcal/mol)**

| isomer | relative enthalpy (kcal/mol) |
| --- | --- |
| C=C/C=N/P(C)C | 0.0 |
| C=C/C=N\P(C)C | 2.6 |

**C9H11NO3 (±0.2 kcal/mol)**

| isomer | relative enthalpy (kcal/mol) |
| --- | --- |
| CC#C/C(O)=C/C(=O)CNC(C)=O | 0.0 |
| CC#C/C(O)=C\C(=O)CNC(C)=O | 6.8 |

**C11H16ClN5O4S (±0.3 kcal/mol)**

| isomer | relative enthalpy (kcal/mol) |
| --- | --- |
| CS(=O)(=O)c1c([N+](=O)[O-])nnn1C/C(Cl)=C/[C@@H]1CCCNC1 | 0.0 |
| CS(=O)(=O)c1c([N+](=O)[O-])nnn1C/C(Cl)=C\[C@@H]1CCCNC1 | 0.7 |

**C7H15NO2S2 (±0.5 kcal/mol)**

| isomer | relative enthalpy (kcal/mol) |
| --- | --- |
| CSC1CCN(S(C)(=O)=O)CC1 | 3.3 |
| NCS(=O)(=O)[C@@H]1CCC[C@@H](S)C1 | 0.0 |

**C8H12O2S (±0.2 kcal/mol)**

| isomer | relative enthalpy (kcal/mol) |
| --- | --- |
| CS/C=C/C(=O)OCC1CC1 | 0.0 |
| CS/C=C\C(=O)OCC1CC1 | 0.1 |

**C9H13NOS (±0.5 kcal/mol)**

| isomer | relative enthalpy (kcal/mol) |
| --- | --- |
| C=C[C@@H](S/C=C/C(N)=O)C(=C)C | 33.8 |
| C=CC(C=C)S/C=C\NC(C)=O | 37.0 |
| N[C@@](O)(S)CCc1ccccc1 | 3.7 |
| CC(C)C[C@@H](N=O)c1cccs1 | 60.9 |
| COc1ccc(SC)cc1CN | 21.5 |
| CC(=O)Cc1ccc(N(C)C)s1 | 23.3 |
| CCCNC(=O)Cc1cccs1 | 0.0 |
| Cc1ccc([C@@](N)(O)CS)cc1 | 0.0 |

**C8H14 (±0.18 kcal/mol)**

| isomer | relative enthalpy (kcal/mol) |
| --- | --- |
| C/C=C(/CC)C1CC1 | 0.1 |
| C/C=C(\CC)C1CC1 | 0.0 |

**C14H11N (±0.2 kcal/mol)**

| isomer | relative enthalpy (kcal/mol) |
| --- | --- |
| C#CC/C=C\C(=C)c1ccc(C#N)cc1 | 2.0 |
| C#CC/C=C/C(=C)c1ccc(C#N)cc1 | 0.0 |